**Bond strengths of C=Cc1cc(S)nc([N+](=O)[O-])c1 (calculated, gas phase, 298.15 K, machine-learned potential, ±2 kJ/mol)**

bond: radicals formed; bond dissociation enthalpy (kJ/mol)
C-N: C=Cc1c[c]nc(S)c1 + O=[N+][O-]; 280.3
C-S: C=Cc1c[c]nc([N+](=O)[O-])c1 + sulfanyl radical, [SH]; 361.5
S-H: C=Cc1cc([S])nc([N+](=O)[O-])c1 + hydrogen atom, [H]; 366.4
C-H: C=[C]c1cc(S)nc([N+](=O)[O-])c1 + hydrogen atom, [H]; 436.7
C-H: [CH]=Cc1cc(S)nc([N+](=O)[O-])c1 + hydrogen atom, [H]; 466.3
C-H: C=Cc1[c]c(S)nc([N+](=O)[O-])c1 + hydrogen atom, [H]; 478.4
C-H: C=Cc1[c]c([N+](=O)[O-])nc(S)c1 + hydrogen atom, [H]; 483.3
C-C: vinyl radical, [CH]=C + O=[N+]([O-])c1c[c]cc(S)n1; 490.2